# Computed enthalpies of isomers (isolated molecules, 298.15 K, ±0.2 kcal/mol)

## C12H20O2

isomer: relative enthalpy (kcal/mol)
CC(=O)[C@H]1CC[C@@H](C=O)C[C@H]1C(C)C: 1.5
CC(=O)[C@H]1CC[C@H](C=O)C[C@H]1C(C)C: 1.3
CC(=O)[C@H]1CC[C@@H](C=O)C[C@@H]1C(C)C: 0.6
CC(=O)[C@H]1CC[C@H](C=O)C[C@@H]1C(C)C: 0.0

## C4H5F3O3S

CS(=O)(=O)[C@H]1O[C@H]1C(F)(F)F: 6.1
CS(=O)(=O)[C@H]1O[C@@H]1C(F)(F)F: 0.0

## C9H20Si

CC(C)(C)/C=C/[Si](C)(C)C: 0.0
CC(C)(C)/C=C\[Si](C)(C)C: 5.9